**Computed enthalpies of homolysis (isolated molecules, 298.15 K, some bonds left out, ±2 kJ/mol)**

C=CCC(=O)OCN(C)C

| bond | radicals formed | enthalpy of homolysis (kJ/mol) |
| --- | --- | --- |
| C-C | [CH]=C + [CH2]C(=O)OCN(C)C | 403.5 |
| C-C | [CH2]C=C + CN(C)CO[C]=O | 319.8 |
| C-O | C=CC[C]=O + CN(C)C[O] | 417.5 |
| C-O | C=CCC([O])=O + [CH2]N(C)C | 359.0 |
| C-N | [CH2]OC(=O)CC=C + C[N]C | 350.9 |
| C-N | C=CCC(=O)OC[N]C + [CH3] | 341.6 |
| C-H | [CH]=CCC(=O)OCN(C)C + [H] | 465.4 |
| C-H | C=[C]CC(=O)OCN(C)C + [H] | 459.0 |
| C-H | C=C[CH]C(=O)OCN(C)C + [H] | 349.0 |
| C-H | C=CCC(=O)O[CH]N(C)C + [H] | 403.4 |
| C-H | [CH2]N(C)COC(=O)CC=C + [H] | 395.5 |

COCOC(=O)C(N)C=O

| bond | radicals formed | enthalpy of homolysis (kJ/mol) |
| --- | --- | --- |
| C-O | [CH3] + NC(C=O)C(=O)OC[O] | 348.1 |
| C-O | C[O] + [CH2]OC(=O)C(N)C=O | 374.6 |
| C-O | COC[O] + NC([C]=O)C=O | 406.4 |
| C-C | COCO[C]=O + N[CH]C=O | 275.7 |
| C-N | COCOC(=O)[CH]C=O + [NH2] | 326.4 |
| C-C | COCOC(=O)[CH]N + [CH]=O | 265.7 |
| C-H | [CH2]OCOC(=O)C(N)C=O + [H] | 413.1 |
| C-H | CO[CH]OC(=O)C(N)C=O + [H] | 413.0 |
| C-H | COCOC(=O)[C](N)C=O + [H] | 288.8 |
| N-H | COCOC(=O)C([NH])C=O + [H] | 429.0 |
| C-H | COCOC(=O)C(N)[C]=O + [H] | 379.8 |

O=C(O)CC1C(=O)OCC1Cc1ccccc1

| bond | radicals formed | enthalpy of homolysis (kJ/mol) |
| --- | --- | --- |
| C-O | O=[C]CC1C(=O)OCC1Cc1ccccc1 + [OH] | 458.8 |
| C-C | O=[C]O + [CH2]C1C(=O)OCC1Cc1ccccc1 | 394.3 |
| C-C | [CH2]C(=O)O + O=C1[CH]C(Cc2ccccc2)CO1 | 346.1 |
| C-C | O=C(O)CC1[CH]COC1=O + [CH2]c1ccccc1 | 325.1 |
| C-C | [CH2]C1COC(=O)C1CC(=O)O + [c]1ccccc1 | 434.4 |
| O-H | [O]C(=O)CC1C(=O)OCC1Cc1ccccc1 + [H] | 461.7 |
| C-H | O=C(O)[CH]C1C(=O)OCC1Cc1ccccc1 + [H] | 398.3 |
| C-H | O=C(O)C[C]1C(=O)OCC1Cc1ccccc1 + [H] | 387.0 |
| C-H | O=C(O)CC1C(=O)O[CH]C1Cc1ccccc1 + [H] | 409.4 |
| C-H | O=C(O)CC1[C](Cc2ccccc2)COC1=O + [H] | 403.4 |
| C-H | O=C(O)CC1C(=O)OCC1[CH]c1ccccc1 + [H] | 376.9 |
| C-H | O=C(O)CC1C(=O)OCC1Cc1[c]cccc1 + [H] | 470.2 |
| C-H | O=C(O)CC1C(=O)OCC1Cc1c[c]ccc1 + [H] | 471.8 |
| C-H | O=C(O)CC1C(=O)OCC1Cc1cc[c]cc1 + [H] | 473.3 |